Distorted molecules, calculated positions (Å) and forces (eV/Å, ±0.009). Atoms in the order of the SMILES, hydrogens last

CC(C)[C@H]1C[C@@H]1/C=C/C(F)F

Energy above the relaxed shape: 0.406 eV

atom	x (Å)	y (Å)	z (Å)	Fx (eV/Å)	Fy (eV/Å)	Fz (eV/Å)
C1	0.019	2.555	-1.885	-0.533	0.868	0.424
C2	0.255	1.062	-1.716	2.519	1.217	0.701
C3	1.760	0.806	-1.966	0.337	-0.470	1.472
C4	-0.151	0.561	-0.353	0.547	1.096	-1.497
C5	-1.555	0.156	-0.178	-2.334	0.667	0.342
C6	-0.507	-0.853	-0.200	0.803	-3.048	0.514
C7	-0.071	-1.616	1.032	-1.371	1.218	0.379
C8	-0.673	-1.543	2.247	2.105	-1.317	-1.821
C9	-0.057	-2.282	3.393	-1.261	0.872	-0.493
F10	-0.996	-3.120	3.927	0.369	-0.024	0.214
F11	0.230	-1.341	4.346	0.371	-0.648	0.167
H12	-1.055	2.776	-1.745	0.449	0.074	-0.075
H13	0.317	2.938	-2.879	-0.115	-0.360	0.456
H14	0.583	3.152	-1.121	-0.424	-0.586	-0.582
H15	-0.251	0.538	-2.461	-1.215	-0.927	-1.183
H16	1.982	-0.270	-1.858	-0.034	0.360	-0.181
H17	2.129	1.149	-2.921	-0.170	0.084	-0.356
H18	2.377	1.318	-1.185	-0.519	-0.288	-0.532
H19	0.365	1.025	0.460	0.072	0.205	0.491
H20	-2.067	0.399	0.742	0.181	-0.104	0.174
H21	-2.264	0.181	-1.013	0.592	0.129	0.120
H22	-0.458	-1.488	-1.099	0.056	0.489	0.348
H23	0.818	-2.194	0.899	0.470	-0.335	0.096
H24	-1.578	-1.020	2.374	-0.852	0.556	0.445
H25	0.819	-2.872	3.105	-0.042	0.272	0.378

C=Cc1cc(-c2ccc(N)cc2)n[nH]1

Energy above the relaxed shape: 0.531 eV

atom	x (Å)	y (Å)	z (Å)	Fx (eV/Å)	Fy (eV/Å)	Fz (eV/Å)
C1	1.015	-3.445	-3.869	2.280	-1.065	-0.500
C2	1.494	-2.767	-2.838	-0.472	0.673	0.808
C3	0.671	-1.896	-2.000	1.982	0.461	0.565
C4	1.059	-1.059	-0.951	1.097	-0.343	0.224
C5	-0.085	-0.414	-0.486	-2.134	-0.424	-0.889
C6	-0.317	0.537	0.595	1.663	0.984	0.902
C7	0.807	1.065	1.307	-2.419	-1.402	-1.132
C8	0.615	1.925	2.350	1.887	0.601	0.296
C9	-0.620	2.398	2.652	-2.275	0.533	1.674
N10	-0.820	3.269	3.780	-2.198	-2.313	-1.678
C11	-1.754	1.858	1.984	-0.024	2.186	1.654
C12	-1.591	0.998	0.969	0.155	-1.726	-1.967
N13	-1.173	-0.812	-1.218	1.781	-0.512	-0.472
N14	-0.613	-1.686	-2.138	-3.465	0.489	0.105
H15	1.683	-4.094	-4.451	-0.339	0.362	0.295
H16	0.031	-3.425	-4.188	-1.797	0.177	-0.411
H17	2.531	-2.816	-2.541	0.052	-0.102	-0.116
H18	2.063	-0.985	-0.553	-0.165	0.007	-0.130
H19	1.754	0.687	1.055	1.192	-0.200	-0.174
H20	1.493	2.263	2.903	-0.319	0.034	-0.054
H21	-0.073	3.834	3.979	1.949	1.617	0.478
H22	-1.703	3.763	3.729	0.387	-0.014	0.074
H23	-2.755	2.225	2.264	0.557	-0.262	-0.147
H24	-2.436	0.634	0.388	0.083	0.041	0.278
H25	-1.272	-2.134	-2.770	0.540	0.199	0.313

C#Cc1cccnc1OS(C)(=O)=O

Energy above the relaxed shape: 0.407 eV

atom	x (Å)	y (Å)	z (Å)	Fx (eV/Å)	Fy (eV/Å)	Fz (eV/Å)
C1	-2.330	-2.674	-0.249	0.054	0.033	-0.017
C2	-1.347	-2.030	-0.520	-0.056	-0.016	0.061
C3	-0.191	-1.266	-0.847	0.321	0.705	0.784
C4	0.467	-1.396	-2.069	0.621	0.210	-0.569
C5	1.576	-0.605	-2.333	-0.722	-0.768	-0.254
C6	1.996	0.294	-1.365	1.846	0.775	-1.437
N7	1.493	0.507	-0.204	-4.608	-2.458	2.594
C8	0.339	-0.328	0.048	1.942	1.432	-0.369
O9	-0.258	-0.221	1.289	0.432	0.024	-0.336
S10	-1.109	1.111	1.606	-0.115	0.175	0.042
C11	0.130	2.200	2.205	-0.001	-0.031	0.001
O12	-1.621	1.606	0.376	0.009	-0.008	0.007
O13	-1.963	0.741	2.675	0.025	-0.027	-0.022
H14	-3.198	-3.231	0.002	-0.008	-0.006	-0.003
H15	0.098	-2.106	-2.794	0.015	0.009	0.002
H16	2.104	-0.682	-3.270	0.005	0.023	0.023
H17	2.853	0.932	-1.533	0.218	-0.086	-0.494
H18	0.565	1.761	3.096	0.000	-0.001	-0.001
H19	-0.372	3.135	2.439	0.000	0.005	-0.004
H20	0.872	2.328	1.423	0.022	0.011	-0.009

C=C[C@H](OC/C=C\NC(C)=O)c1ccco1

Energy above the relaxed shape: 2.199 eV

atom	x (Å)	y (Å)	z (Å)	Fx (eV/Å)	Fy (eV/Å)	Fz (eV/Å)
C1	3.118	0.444	-0.637	3.664	0.752	1.843
C2	2.629	-0.693	-0.978	-2.474	-0.559	-1.184
C3	1.214	-0.769	-1.443	-1.538	-2.175	-0.751
O4	0.561	0.476	-1.317	1.183	0.001	-0.447
C5	-0.623	0.574	-2.042	-2.388	-1.605	-0.440
C6	-1.317	1.822	-1.746	-1.651	4.232	3.629
C7	-1.483	2.362	-0.389	2.433	-5.836	-5.708
N8	-1.045	1.638	0.680	1.515	-0.096	2.054
C9	-1.174	2.137	2.018	-3.130	1.122	-4.992
C10	-0.597	1.347	3.009	4.474	-2.149	4.392
O11	-1.964	3.054	2.173	0.731	0.137	0.802
C12	0.465	-1.811	-0.598	1.448	4.138	0.346
C13	-0.128	-2.945	-0.878	-0.957	-2.290	0.795
C14	-0.728	-3.382	0.394	-0.677	-1.708	-2.904
C15	-0.518	-2.390	1.209	0.147	1.610	3.831
O16	0.229	-1.351	0.764	0.077	-2.120	-3.134
H17	2.668	1.372	-0.630	-1.309	1.484	-0.370
H18	4.118	0.457	-0.183	-0.261	-0.012	-0.337
H19	3.118	-1.614	-0.876	0.750	-1.001	0.069
H20	1.079	-1.210	-2.504	0.560	0.933	1.210
H21	-0.560	0.506	-3.155	0.705	-0.292	0.720
H22	-1.347	-0.271	-1.710	1.116	0.779	-0.529
H23	-1.802	2.454	-2.553	0.884	-1.017	1.006
H24	-1.983	3.193	-0.219	-2.178	3.658	0.814
H25	-0.325	0.924	0.515	-0.612	0.473	-0.001
H26	0.024	1.982	3.742	-1.147	-0.519	-0.998
H27	0.205	0.587	2.704	-1.471	0.927	-0.154
H28	-1.317	0.835	3.657	-0.084	0.178	-0.383
H29	-0.167	-3.533	-1.792	0.224	0.534	0.165
H30	-1.323	-4.292	0.495	0.355	0.556	0.348
H31	-0.737	-2.280	2.250	-0.390	-0.135	0.308